**Calculated electron affinities of radicals (isolated molecules, 298.15 K, ±0.5 kcal/mol)**

{"radical": "[CH2]C(=O)CCN(C)N=O", "anion": "[CH2-]C(=O)CCN(C)N=O", "electron_affinity_kcal_per_mol": 54.8}
{"radical": "CC(=O)[CH]CN(C)N=O", "anion": "CC(=O)[CH-]CN(C)N=O", "electron_affinity_kcal_per_mol": 58.5}